**Bonds broken and formed (computed, gas phase, 298.15 K, bond dissociation enthalpies in kJ/mol, machine-learned potential, ±2 kJ/mol)**

CC(C)OC(=O)CC#N + CCl -> C + CC(C)(Cl)OC(=O)CC#N; broken H-C in CC(C)OC(=O)CC#N 417, C-Cl in CCl 350; formed H-C in C 438, C-Cl in CC(C)(Cl)OC(=O)CC#N 347; ΔH 767 - 785 = -18 kJ/mol

CSCCCCOO + CCl -> CCCCOO + CSCCl; broken C-C in CSCCCCOO 340, C-Cl in CCl 350; formed C-C in CCCCOO 374, C-Cl in CSCCl 318; ΔH 690 - 692 = -2 kJ/mol

CCCC(N)CC=O + CCl -> CCC + NC(CCl)CC=O; broken C-C in CCCC(N)CC=O 367, C-Cl in CCl 350; formed C-C in CCC 372, C-Cl in NC(CCl)CC=O 359; ΔH 717 - 731 = -14 kJ/mol